Tautomers (computed, gas phase, 298.15 K, machine-learned potential, ±0.4 kcal/mol)

tautomer A   tautomer B   ΔH (A to B) (kcal/mol)  ΔG (A to B) (kcal/mol)
N=CCc1ccco1  NC=Cc1ccco1  -4.6                    -3.9